## Calculated electron affinities of radicals (isolated molecules, 298.15 K, ±0.5 kcal/mol)

radical: anion | electron affinity (kcal/mol)
- CN(C)[C]1CCC(C#N)C1=O: CN(C)[C-]1CCC(C#N)C1=O | 37.9
- CN(C)C1CC[C](C#N)C1=O: CN(C)C1CC[C-](C#N)C1=O | 64.8